Tautomeric equilibria (calculated, gas phase, 298.15 K, from a machine-learned potential, ±1.9 kJ/mol)

| tautomer A | tautomer B | ΔH (A to B) (kJ/mol) | ΔG (A to B) (kJ/mol) |
| --- | --- | --- | --- |
| CC(=O)OCC#CCCc1ccccc1 | C=C(O)OCC#CCCc1ccccc1 | 117.5 | 115.0 |
| CC(=O)OCC#CCS | C=C(O)OCC#CCS | 107.9 | 110.5 |
| CC(C)(C)CC#CCC=O | CC(C)(C)CC#CC=CO | 4.9 | 7.9 |
| CC(C)CC#CCC(=O)O | CC(C)CC#CC=C(O)O | 69.4 | 69.1 |
| CC(C)CC#CCC(N)=O | CC(C)CC#CCC(=N)O | 48.9 | 50.6 |
| CC(C)CC#CCC(N)=O | CC(C)CC#CC=C(N)O | 68.2 | 69.5 |
| CCC#CCC=O | CCC#CC=CO | 5.3 | 8.2 |